# Reaction energies (calculated, isolated molecules, 298.15 K, ±0.6 kcal/mol)

reaction: type, ΔH (kcal/mol), Gibbs energy of reaction (kcal/mol)
CS(=O)(=O)BCCF + methane (C) -> CBS(C)(=O)=O + CCF: exchange of groups with methane, 0.3, -2.1
CS(=O)(=O)CBC1CO1 + chlorine (ClCl) -> O=S(=O)(CCl)CBC1CO1 + hydrogen chloride (Cl): chlorination of a saturated carbon, -21.1, -21.0
CS(=O)(=O)CBN + chlorine (ClCl) -> NBCS(=O)(=O)CCl + hydrogen chloride (Cl): chlorination of a saturated carbon, -23.2, -23.0
CS(=O)(=O)CBc1cccs1 + chlorine (ClCl) -> CS(=O)(=O)CBc1ccc(Cl)s1 + hydrogen chloride (Cl): chlorination of the aromatic ring, -25.5, -24.9
CS(=O)BCc1ccc(Cl)cc1 + nitric acid (O[N+](=O)[O-]) -> CS(=O)BCc1ccc(Cl)c([N+](=O)[O-])c1 + water (O): nitration of the aromatic ring with nitric acid, -23.1, -21.5
CS(=O)BCc1cccs1 + methane (C) -> CBS(C)=O + 2-methylthiophene (Cc1cccs1): exchange of groups with methane, 4.3, -0.2
CS(=O)CBS + chlorine (ClCl) -> O=S(CCl)CBS + hydrogen chloride (Cl): chlorination of a saturated carbon, -23.9, -23.7